Proton affinities (calculated, gas phase, 298.15 K, machine-learned potential, ±2 kJ/mol)

**NC(=O)C1C=CC1**

ion formed,atom,proton affinity (kJ/mol)
NC(=[OH+])C1C=CC1,O,894

**COc1ncc(C(C)C)cn1**

ion formed,atom,proton affinity (kJ/mol)
COc1ncc(C(C)C)c[nH+]1,N,939
C[OH+]c1ncc(C(C)C)cn1,O,795